Deprotonation enthalpies, computed (gas phase, 298.15 K, from a machine-learned potential, ±0.5 kcal/mol)

CO[SiH2]O:

| ion formed | atom | deprotonation enthalpy (kcal/mol) |
| --- | --- | --- |
| CO[SiH2][O-] | O | 354.2 |

CS(=O)CO[SiH2]c1ccncc1:

| ion formed | atom | deprotonation enthalpy (kcal/mol) |
| --- | --- | --- |
| CS(=O)[CH-]O[SiH2]c1ccncc1 | C | 366.4 |

C=C(C)Cc1cccc(CCO)c1:

| ion formed | atom | deprotonation enthalpy (kcal/mol) |
| --- | --- | --- |
| C=C(C)Cc1cccc(CC[O-])c1 | O | 371.6 |

C=C(C)c1ccc(S(C)=O)s1:

| ion formed | atom | deprotonation enthalpy (kcal/mol) |
| --- | --- | --- |
| C=C(C)c1ccc(S([CH2-])=O)s1 | C | 365.3 |

CCCCC(C)NC(C)=O:

| ion formed | atom | deprotonation enthalpy (kcal/mol) |
| --- | --- | --- |
| CCCCC(C)[N-]C(C)=O | N | 358.1 |
| [CH2-]C(=O)NC(C)CCCC | C | 376.6 |

Nc1cncnc1C(=O)C1CCNCC1CCO:

| ion formed | atom | deprotonation enthalpy (kcal/mol) |
| --- | --- | --- |
| [NH-]c1cncnc1C(=O)C1CCNCC1CCO | N | 340.0 |
| Nc1cncnc1C(=O)[C-]1CCNCC1CCO | C | 346.2 |

CN(C)CNC(=O)OCC=O:

| ion formed | atom | deprotonation enthalpy (kcal/mol) |
| --- | --- | --- |
| CN(C)C[N-]C(=O)OCC=O | N | 349.0 |
| CN(C)CNC(=O)O[CH-]C=O | C | 357.2 |

N#CCOC(=O)C=Cc1ccco1:

| ion formed | atom | deprotonation enthalpy (kcal/mol) |
| --- | --- | --- |
| N#C[CH-]OC(=O)C=Cc1ccco1 | C | 360.6 |

CC(C)(C)COC(=O)CP(=O)(O)O:

| ion formed | atom | deprotonation enthalpy (kcal/mol) |
| --- | --- | --- |
| CC(C)(C)COC(=O)CP(=O)([O-])O | O | 324.8 |
| CC(C)(C)COC(=O)[CH-]P(=O)(O)O | C | 338.1 |

CC(C)c1ccc(S)nn1:

| ion formed | atom | deprotonation enthalpy (kcal/mol) |
| --- | --- | --- |
| CC(C)c1ccc([S-])nn1 | S | 335.3 |

C#CC1NCCCC1C(O)C1CC1:

| ion formed | atom | deprotonation enthalpy (kcal/mol) |
| --- | --- | --- |
| [C-]#CC1NCCCC1C(O)C1CC1 | C | 365.4 |
| C#CC1NCCCC1C([O-])C1CC1 | O | 366.7 |
| C#CC1[N-]CCCC1C(O)C1CC1 | N | 382.4 |